**Computed bond dissociation enthalpy by substituent (gas phase, 298.15 K, from a machine-learned potential, ±2 kJ/mol)**

substituent	molecule	product	bond dissociation enthalpy (kJ/mol)
amino	Nc1ccccc1O	Nc1c[c]ccc1O + [H]	474
methoxy	COc1ccccc1O	COc1c[c]ccc1O + [H]	475
vinyl	C=Cc1ccccc1O	C=Cc1c[c]ccc1O + [H]	475
aminomethyl	NCc1ccccc1O	NCc1c[c]ccc1O + [H]	475
bromo	Oc1ccccc1Br	Oc1cc[c]cc1Br + [H]	476
acetoxy	CC(=O)Oc1ccccc1O	CC(=O)Oc1c[c]ccc1O + [H]	476
acetyl	CC(=O)c1ccccc1O	CC(=O)c1c[c]ccc1O + [H]	477
cyano	N#Cc1ccccc1O	N#Cc1c[c]ccc1O + [H]	479